# Reaction enthalpies from bond strengths (computed, gas phase, 298.15 K, bond dissociation enthalpies in kJ/mol, machine-learned potential, ±2 kJ/mol)

CN(C)c1ccsc1 + [H][H] → c1ccsc1 + CNC
Broken: C-N in CN(C)c1ccsc1 404.6, H-H in [H][H] 435.4
Formed: C-H in c1ccsc1 483.3, N-H in CNC 392.6
ΔH = 840.0 - 875.9 = -35.9 kJ/mol

CC(C#N)C(N)=O + CCl → CC(C)C#N + NC(=O)Cl
Broken: C-C in CC(C#N)C(N)=O 325.5, C-Cl in CCl 349.7
Formed: C-C in CC(C)C#N 342.1, C-Cl in NC(=O)Cl 353.2
ΔH = 675.2 - 695.3 = -20.1 kJ/mol

C=C(C)CC(O)O + Br → C=C(C)CC(O)Br + O
Broken: C-O in C=C(C)CC(O)O 415.4, Br-H in Br 364.7
Formed: C-Br in C=C(C)CC(O)Br 285.6, O-H in O 496.4
ΔH = 780.1 - 782.0 = -1.9 kJ/mol

CC(=O)CNC(C)=O + OO → CC(=O)NCC(=O)CO + O
Broken: C-H in CC(=O)CNC(C)=O 403.0, O-O in OO 209.5
Formed: C-O in CC(=O)NCC(=O)CO 371.3, H-O in O 496.4
ΔH = 612.5 - 867.7 = -255.2 kJ/mol